Conformers of O=C(O)CC=C=CC[SiH3], computed (isolated molecules, atoms numbered as in the SMILES, hydrogens last, machine-learned potential, ±0.4 kJ/mol)

conformer,shape,relative energy (kJ/mol)
1,O1-C2-O3-H10 0°; O1-C2-C4-C5 10°; C2-C4-C5-C6 131°; C6-C7-C8-Si9 105°,0.0
2,O1-C2-O3-H10 0°; O1-C2-C4-C5 10°; C2-C4-C5-C6 131°; C6-C7-C8-Si9 -107°,0.4
3,O1-C2-O3-H10 0°; O1-C2-C4-C5 10°; C2-C4-C5-C6 127°; C6-C7-C8-Si9 -107°,0.6
4,O1-C2-O3-H10 1°; O1-C2-C4-C5 -118°; C2-C4-C5-C6 116°; C6-C7-C8-Si9 -106°,2.1